Reaction thermochemistry, computed (gas phase, 298.15 K, ±0.03 eV):

reaction: heat of reaction (eV)
- c1ccc2nscc2c1 + O[N+](=O)[O-] ⇌ O=[N+]([O-])c1cccc2csnc12 + O: -1.056
- c1ccc2nscc2c1 + O[N+](=O)[O-] ⇌ O=[N+]([O-])c1snc2ccccc12 + O: -1.045
- c1ccc2nscc2c1 + ClCl ⇌ Clc1snc2ccccc12 + Cl: -1.109
- c1ccc2nscc2c1 + ClCl ⇌ Clc1cccc2csnc12 + Cl: -1.206
- C=CC(CO)COC + C ⇌ C=CC + COCCCO: 0.140
- C=CC(CO)COC + C ⇌ C=C + COCC(C)CO: 0.186
- C=CC(CO)COC + Cl ⇌ COCC(CO)C(C)Cl: -0.706
- C=CC(CO)COC + Cl ⇌ COCC(CO)CCCl: -0.701
- CC(=O)OCC(=O)Br + Cl ⇌ CC(=O)OCC(=O)Cl + Br: 0.044
- CC(=O)OCC(=O)Br + C ⇌ CC(=O)Br + COC(C)=O: 0.068
- CC(=O)OCC(=O)Br + ClCl ⇌ CC(=O)OC(Cl)C(=O)Br + Cl: -1.013
- CC(=O)OCC(=O)Br + ClCl ⇌ O=C(Br)COC(=O)CCl + Cl: -0.960
- CSCC=CNC(C)=O + O ⇌ CSCCC(O)NC(C)=O: -0.470
- CSCC=CNC(C)=O + Cl ⇌ CSCC(Cl)CNC(C)=O: -0.565
- CSCC=CNC(C)=O + BrBr ⇌ CSCC(Br)C(Br)NC(C)=O: -1.061
- CSCC=CNC(C)=O + OO ⇌ CC(=O)NC=CCS(C)=O + O: -2.275
- C#CCNCC + ClCl ⇌ C#CCNCCCl + Cl: -1.259
- C#CCNCC + ClCl ⇌ C#CCNC(C)Cl + Cl: -1.552
- C#CCNCC + [H][H] ⇌ C=CCNCC: -1.771
- C#CCNCC + C ⇌ C#C + CCNCC: 0.254
- CN(C)C1C=CNC=C1 + [H][H] ⇌ CN(C)C1C=CNCC1: -0.883
- CN(C)C1C=CNC=C1 + ClCl ⇌ CN(CCl)C1C=CNC=C1 + Cl: -1.528
- CN(C)C1C=CNC=C1 + ClCl ⇌ CN(C)C1(Cl)C=CNC=C1 + Cl: -1.458
- CN(C)C1C=CNC=C1 + O ⇌ CN(C)C1C=CNCC1O: -0.183
- Oc1ncc(Cl)nn1 + O[N+](=O)[O-] ⇌ O=[N+]([O-])c1nc(O)nnc1Cl + O: -0.843
- Oc1ncc(Cl)nn1 + ClCl ⇌ Oc1nnc(Cl)c(Cl)n1 + Cl: -1.230
- NC=CC=CC(N)=O + BrBr ⇌ NC(=O)C=CC(Br)C(N)Br: -0.906
- NC=CC=CC(N)=O + C ⇌ C=CC=CN + CC(N)=O: 0.323
- NC=CC=CC(N)=O + Cl ⇌ NC=CC(Cl)CC(N)=O: -0.462
- NC=CC=CC(N)=O + Br ⇌ NC=CC(Br)CC(N)=O: -0.559
- CC1CCC=C1CCO + Br ⇌ CC1CCC(Br)C1CCO: -0.588
- CC1CCC=C1CCO + ClCl ⇌ CC1(Cl)CCC=C1CCO + Cl: -1.513
- CC1CCC=C1CCO + O ⇌ CC1CCC(O)C1CCO: -0.352
- CC1CCC=C1CCO + C ⇌ CCC1=CCCC1C + CO: 0.283
- CSCC(Cl)C(F)F + OO ⇌ CS(=O)CC(Cl)C(F)F + O: -2.278
- CSCC(Cl)C(F)F ⇌ CSC=CC(F)F + Cl: 0.545
- CSCC(Cl)C(F)F + C ⇌ CC(Cl)C(F)F + CSC: 0.064
- CSCC(Cl)C(F)F + C ⇌ CSCC(C)Cl + FCF: 0.180
- [N-]=[N+]=NCCC1CCC1 + [H][H] ⇌ CCC(C)CCN=[N+]=[N-]: -1.498
- [N-]=[N+]=NCCC1CCC1 + ClCl ⇌ [N-]=[N+]=NC(Cl)CC1CCC1 + Cl: -1.348
- [N-]=[N+]=NCCC1CCC1 + [H][H] ⇌ CCCCCCN=[N+]=[N-]: -1.458
- [N-]=[N+]=NCCC1CCC1 + C ⇌ CC1CCC1 + CCN=[N+]=[N-]: 0.130